Calculated reaction enthalpies from bond strengths (isolated molecules, 298.15 K, bond dissociation enthalpies in kcal/mol, machine-learned potential, ±0.5 kcal/mol)

C#CCCC(C)P(=O)(O)O + OO (hydrogen peroxide) → CO (methanol) + C#CCCC(O)P(=O)(O)O: ΔH -44.0 kcal/mol
  broken: C-C in C#CCCC(C)P(=O)(O)O 88.2, O-O in OO (hydrogen peroxide) 50.1
  formed: C-O in CO (methanol) 91.8, C-O in C#CCCC(O)P(=O)(O)O 90.5

CC(CN)CCl + [H][H] (hydrogen) → N (ammonia) + CC(C)CCl: ΔH -18.6 kcal/mol
  broken: N-C in CC(CN)CCl 86.4, H-H in [H][H] (hydrogen) 104.1
  formed: N-H in N (ammonia) 107.2, C-H in CC(C)CCl 101.9

CC(=O)OC=CC(F)C=O + Cl (hydrogen chloride) → CC(=O)OCl + C=CC(F)C=O: ΔH 44.2 kcal/mol
  broken: O-C in CC(=O)OC=CC(F)C=O 100.4, Cl-H in Cl (hydrogen chloride) 103.0
  formed: O-Cl in CC(=O)OCl 47.0, C-H in C=CC(F)C=O 112.2